## Enthalpies of isomers (calculated, isolated molecules, 298.15 K)

### C7H8ClN (±0.4 kcal/mol)

isomer	ΔH relative to the lowest isomer listed (kcal/mol)
CNc1ccccc1Cl	0.0
CCc1cncc(Cl)c1	0.2

### C9H14O4 (±0.2 kcal/mol)

isomer	ΔH relative to the lowest isomer listed (kcal/mol)
CC(=O)C[C@@H]1COC(=O)[C@H]1CCO	0.0
CC(=O)C[C@@H]1COC(=O)[C@@H]1CCO	1.0

### C5H9NO2 (±0.18 kcal/mol)

isomer	ΔH relative to the lowest isomer listed (kcal/mol)
C[C@@H]1C[N@@]1CC(=O)O	0.0
C[C@@H]1C[N@]1CC(=O)O	2.1

### C11H18O2S (±0.2 kcal/mol)

isomer	ΔH relative to the lowest isomer listed (kcal/mol)
C1CC[C@@]23CCCO[C@@H]2SCO[C@@H]3C1	0.0
C1CC[C@@]23CCCO[C@H]2SCO[C@H]3C1	0.6
C1CC[C@@]23CCCO[C@@H]2SCO[C@H]3C1	4.5
C1CC[C@@]23CCCO[C@H]2SCO[C@@H]3C1	13.2